Calculated proton affinities (isolated molecules, 298.15 K, ±0.5 kcal/mol):

CCCCCCCNC(C)=O:

ion formed: atom; proton affinity (kcal/mol)
CCCCCCCNC(C)=[OH+]: O; 216.7

CCCCCCCOC(C)=O:

CCCCCCCOC(C)=[OH+]: O; 200.6
CCCCCCC[OH+]C(C)=O: O; 183.9

CCCCCCCS:

CCCCCCC[SH2+]: S; 192.5